## Computed electron affinities of radicals (isolated molecules, 298.15 K, ±0.03 eV)

| radical | anion | electron affinity (eV) |
| --- | --- | --- |
| CC(C)c1ccc2c(C([NH])=O)c[nH]c2c1 | CC(C)c1ccc2c(C([NH-])=O)c[nH]c2c1 | 2.842 |
| CC(C)c1ccc2c(c1)[N]C=C2C(N)=O | CC(C)c1ccc2c(C(N)=O)c[n-]c2c1 | 2.928 |
| CC(C)c1ccc2c(c1)[N]C=C2C=O | CC(C)c1ccc2c(C=O)c[n-]c2c1 | 3.142 |
| CC(C)c1ccc2c(C[O])c[nH]c2c1 | CC(C)c1ccc2c(C[O-])c[nH]c2c1 | 2.007 |
| CC(C)c1ccc2c(c1)[N]C=C2CO | CC(C)c1ccc2c(CO)c[n-]c2c1 | 2.618 |